Bonds broken and formed, calculated (gas phase, 298.15 K, bond dissociation enthalpies in kJ/mol, ±2 kJ/mol):

CCCCc1cccc(F)c1 + methane, C → ethane, CC + CCCc1cccc(F)c1; broken C-C in CCCCc1cccc(F)c1 375, C-H in methane, C 438; formed C-C in ethane, CC 377, C-H in CCCc1cccc(F)c1 425; ΔH 813 - 802 = 11 kJ/mol

O=C1NC(=O)C(c2ccncc2)C1CO + methane, C → Cc1ccncc1 + O=C1CC(CO)C(=O)N1; broken C-C in O=C1NC(=O)C(c2ccncc2)C1CO 403, C-H in methane, C 438; formed C-C in Cc1ccncc1 432, C-H in O=C1CC(CO)C(=O)N1 399; ΔH 841 - 831 = 10 kJ/mol

COc1ccc2ccoc2c1 + hydrogen chloride, Cl → Clc1ccc2ccoc2c1 + methanol, CO; broken C-O in COc1ccc2ccoc2c1 426, Cl-H in hydrogen chloride, Cl 431; formed C-Cl in Clc1ccc2ccoc2c1 405, O-H in methanol, CO 438; ΔH 857 - 843 = 14 kJ/mol

C=Cc1cncc(N(C)C)c1 + water, O → C=Cc1cncc(O)c1 + dimethylamine, CNC; broken C-N in C=Cc1cncc(N(C)C)c1 396, O-H in water, O 496; formed C-O in C=Cc1cncc(O)c1 465, N-H in dimethylamine, CNC 393; ΔH 892 - 858 = 34 kJ/mol